Conformers, computed (gas phase, atoms numbered as in the SMILES, hydrogens last, ±0.004 eV):

**CCOc1noc(/C=N/[C@H]2CC[C@H](S(C)(=O)=O)N2)c1C(C)C**

conformer	shape	ΔE (eV)
1	C1-C2-O3-C4 180°; C2-O3-C4-N5 1°; O6-C7-C8-N9 180°; C8-N9-C10-C11 123°; C12-C13-S14-C15 -169°	0.000
2	C1-C2-O3-C4 -179°; C2-O3-C4-N5 0°; O6-C7-C8-N9 -178°; C8-N9-C10-C11 126°; C12-C13-S14-C15 -61°	0.023
3	C1-C2-O3-C4 -79°; C2-O3-C4-N5 -2°; O6-C7-C8-N9 -178°; C8-N9-C10-C11 127°; C12-C13-S14-C15 -61°	0.033
4	C1-C2-O3-C4 179°; C2-O3-C4-N5 0°; O6-C7-C8-N9 179°; C8-N9-C10-C11 125°; C12-C13-S14-C15 78°	0.095
5	C1-C2-O3-C4 -179°; C2-O3-C4-N5 0°; O6-C7-C8-N9 -178°; C8-N9-C10-C11 126°; C12-C13-S14-C15 178°	0.134

**CCOc1noc(/C=N\[C@H]2CC[C@H](S(C)(=O)=O)N2)c1C(C)C**

conformer	shape	ΔE (eV)
1	C1-C2-O3-C4 -179°; C2-O3-C4-N5 -1°; O6-C7-C8-N9 -11°; C8-N9-C10-C11 90°; C12-C13-S14-C15 -62°	0.000
2	C1-C2-O3-C4 79°; C2-O3-C4-N5 1°; O6-C7-C8-N9 -18°; C8-N9-C10-C11 95°; C12-C13-S14-C15 -62°	0.076
3	C1-C2-O3-C4 180°; C2-O3-C4-N5 1°; O6-C7-C8-N9 4°; C8-N9-C10-C11 169°; C12-C13-S14-C15 80°	0.092
4	C1-C2-O3-C4 179°; C2-O3-C4-N5 0°; O6-C7-C8-N9 -7°; C8-N9-C10-C11 177°; C12-C13-S14-C15 81°	0.095
5	C1-C2-O3-C4 -79°; C2-O3-C4-N5 -1°; O6-C7-C8-N9 2°; C8-N9-C10-C11 162°; C12-C13-S14-C15 173°	0.190

**CCOc1nonc1C(=O)[C@H](S)c1cnn[nH]1**

conformer	shape	ΔE (eV)
1	C1-C2-O3-C4 -179°; C2-O3-C4-N5 0°; N7-C8-C9-O10 172°; C8-C9-C11-S12 -86°; C9-C11-S12-H24 -67°; hydrogen bond N17-H···O10 2.20 Å	0.000
2	C1-C2-O3-C4 -79°; C2-O3-C4-N5 -1°; N7-C8-C9-O10 171°; C8-C9-C11-S12 -87°; C9-C11-S12-H24 -66°; hydrogen bond N17-H···O10 2.21 Å	0.025
3	C1-C2-O3-C4 -177°; C2-O3-C4-N5 -2°; N7-C8-C9-O10 0°; C8-C9-C11-S12 -76°; C9-C11-S12-H24 -69°; hydrogen bond N17-H···O10 2.16 Å	0.059
4	C1-C2-O3-C4 179°; C2-O3-C4-N5 0°; N7-C8-C9-O10 173°; C8-C9-C11-S12 -97°; C9-C11-S12-H24 160°	0.075
5	C1-C2-O3-C4 -78°; C2-O3-C4-N5 -3°; N7-C8-C9-O10 -168°; C8-C9-C11-S12 -155°; C9-C11-S12-H24 -23°	0.092